# Conformers (calculated, gas phase, atoms numbered as in the SMILES, hydrogens last, machine-learned potential, ±0.4 kJ/mol)

## CP(C)[C@@H]1[C@@H](C#Cn2nnnc2CN)[C@@H]2SCO[C@H]21

conformer: shape | relative energy (kJ/mol)
1: C1-P2-C4-C5 177°; N11-C12-C13-N14 0°; C12-C13-N14-H30 58° | 0.00
2: C1-P2-C4-C5 -179°; N11-C12-C13-N14 0°; C12-C13-N14-H30 58° | 0.85
3: C1-P2-C4-C5 -81°; N11-C12-C13-N14 -1°; C12-C13-N14-H30 -58° | 0.86
4: C1-P2-C4-C5 -73°; N11-C12-C13-N14 109°; C12-C13-N14-H30 176° | 1.51
5: C1-P2-C4-C5 179°; N11-C12-C13-N14 110°; C12-C13-N14-H30 169° | 1.53

## CP(C)[C@@H]1[C@@H](C#Cn2nnnc2CN)[C@H]2SCO[C@@H]21

1: C1-P2-C4-C5 170°; N11-C12-C13-N14 -106°; C12-C13-N14-H30 -60° | 0.00
2: C1-P2-C4-C5 169°; N11-C12-C13-N14 106°; C12-C13-N14-H30 67° | 2.51
3: C1-P2-C4-C5 171°; N11-C12-C13-N14 111°; C12-C13-N14-H30 153° | 3.20
4: C1-P2-C4-C5 170°; N11-C12-C13-N14 3°; C12-C13-N14-H30 -58° | 6.61
5: C1-P2-C4-C5 -88°; N11-C12-C13-N14 2°; C12-C13-N14-H30 -57° | 9.55

## CP(C)[C@@H]1[C@H](C#Cn2nnnc2CN)[C@@H]2SCO[C@H]21

1: C1-P2-C4-C5 -68°; N11-C12-C13-N14 113°; C12-C13-N14-H30 159° | 0.00
2: C1-P2-C4-C5 -169°; N11-C12-C13-N14 -105°; C12-C13-N14-H30 -166° | 0.82
3: C1-P2-C4-C5 -166°; N11-C12-C13-N14 105°; C12-C13-N14-H30 64° | 1.62
4: C1-P2-C4-C5 -170°; N11-C12-C13-N14 9°; C12-C13-N14-H30 -55° | 2.36
5: C1-P2-C4-C5 85°; N11-C12-C13-N14 7°; C12-C13-N14-H30 -56° | 4.18